Bond lengths and angles of NC(=O)CC(=O)NCc1ccc(C(F)(F)F)cc1, computed (isolated molecules, atoms numbered as in the SMILES, hydrogens last):

bond,length (Å)
N1-C2,1.351
C2=O3,1.222
C2-C4,1.514
C4-C5,1.526
C5=O6,1.221
C5-N7,1.348
N7-C8,1.452
C8-C9,1.508
C9:C10,1.396
C10:C11,1.387
C11:C12,1.392
C12-C13,1.499
C13-F14,1.337
C13-F15,1.338
C13-F16,1.342
C12:C17,1.389
C17:C18,1.390
C18:C9,1.392

angle,value (degrees)
N1-C2-O3,122.0
N1-C2-C4,115.5
O3-C2-C4,122.5
C2-C4-C5,115.2
C4-C5-O6,120.2
C4-C5-N7,115.5
O6-C5-N7,124.2
C5-N7-C8,121.0
N7-C8-C9,112.5
C8-C9-C10,120.2
C8-C9-C18,120.6
C10-C9-C18,119.2
C9-C10-C11,120.3
C10-C11-C12,119.8